# Geometry, calculated (isolated molecules, Å, at the energy minimum)

21
C8H9NO3
H -0.544 -1.363 -1.278
C -0.633 0.340 -3.163
C 1.572 0.106 2.773
H -0.135 1.029 -3.836
O -0.059 0.547 -1.878
C -0.514 -0.327 -0.934
C 0.241 -0.178 0.352
C 0.377 -1.271 1.202
C 1.433 1.198 1.922
H 1.152 -1.979 3.071
H 0.649 1.901 0.043
H 1.842 2.158 2.203
N -2.007 -0.043 -0.616
H 2.091 0.217 3.714
H -1.702 0.554 -3.151
O -2.412 1.095 -0.743
C 1.044 -1.129 2.413
H -0.462 -0.686 -3.494
C 0.765 1.061 0.712
O -2.656 -1.002 -0.230
H -0.043 -2.227 0.918

Structure: CO[C@@H](c1ccccc1)[N+](=O)[O-]

29
C14H13ClO
H -2.738 0.307 -0.703
H -0.385 -3.982 -0.331
C -0.225 -0.752 -0.741
H -0.884 -0.735 -1.620
C 0.976 0.121 -1.022
H 1.698 3.282 -2.055
C -1.009 -0.225 0.444
H 2.434 -1.347 -0.485
C -1.142 0.233 2.809
Cl 4.488 2.848 -1.782
O 0.229 -2.072 -0.529
C 1.850 2.272 -1.708
C 2.274 -0.334 -0.819
C -0.834 -2.998 -0.429
H -0.694 0.207 3.793
H 4.371 0.156 -0.893
H -0.231 1.795 -1.621
C -2.994 0.790 1.376
C -2.288 0.293 0.282
C -2.422 0.759 2.640
C 3.361 0.504 -1.051
H -1.458 -2.973 -1.328
C 0.776 1.428 -1.467
C -0.438 -0.253 1.717
C 3.139 1.799 -1.493
H -2.967 1.139 3.492
H 0.558 -0.658 1.842
H -1.460 -2.795 0.442
H -3.987 1.192 1.239

Structure: CO[C@@H](c1ccccc1)c1ccc(Cl)cc1

31
C14H13NO3
H -1.751 -2.220 -1.267
C 2.982 1.256 0.513
C 1.236 0.085 -1.311
H -0.603 -2.293 3.490
N 4.159 2.388 -1.322
H -4.814 0.765 -1.027
H 0.546 -0.359 -2.017
C 1.100 -0.184 0.053
H 1.872 0.193 2.011
C -1.854 0.594 0.615
H -3.469 2.000 0.643
O 4.904 2.881 -0.488
H 0.153 -2.093 0.049
O 0.084 -1.239 1.915
C 2.237 0.923 -1.772
H 3.671 1.726 1.197
H -0.524 -3.219 1.973
C -2.125 -1.291 -0.855
H -3.952 -1.348 -1.983
C -0.005 -1.109 0.513
O 4.239 2.581 -2.526
C -3.366 -0.801 -1.257
C -3.093 1.079 0.222
H -1.260 1.130 1.343
C -0.768 -2.249 2.418
C -1.363 -0.596 0.077
C 1.977 0.405 0.959
C 3.095 1.497 -0.845
H -1.818 -2.023 2.220
H 2.360 1.138 -2.822
C -3.851 0.383 -0.719

Structure: CO[C@@H](c1ccccc1)c1ccc([N+](=O)[O-])cc1

26
C12H12O2
H 3.155 -1.578 1.333
C -1.618 0.367 0.420
H -3.749 -1.455 2.115
H 0.494 3.155 -1.263
H 1.199 3.676 0.283
H -0.746 1.228 -1.300
H 3.304 -2.942 -0.727
H -1.153 -1.595 1.222
O 0.019 2.047 0.422
C 1.516 -0.394 0.620
C 0.730 -0.915 -1.593
H 1.445 0.210 1.514
H -4.630 0.972 1.224
C -0.432 0.911 -0.296
H 0.050 -0.725 -2.414
O -2.731 1.153 0.429
C 0.637 -0.151 -0.433
H 1.848 2.246 -0.551
C 1.685 -1.921 -1.699
C -1.855 -0.792 1.084
C 2.475 -1.395 0.513
C -3.208 -0.719 1.547
C 0.942 2.814 -0.325
C -3.683 0.476 1.123
C 2.559 -2.163 -0.645
H 1.749 -2.510 -2.603

Structure: CO[C@@H](c1ccccc1)c1ccco1

23
C10H11NO
C -1.694 2.497 0.627
H -0.807 -3.947 0.355
N 3.347 -0.244 -0.234
C -0.942 1.394 1.011
H 0.897 -0.364 1.727
C -0.320 2.747 -1.331
H -1.181 0.871 1.928
O 0.801 -2.666 0.616
C -1.384 3.175 -0.547
H -2.516 2.828 1.245
H 0.186 -1.522 -0.993
C 0.250 -3.854 0.092
H -0.070 3.273 -2.241
H 0.803 -4.682 0.525
C 0.126 0.960 0.228
C 2.265 -0.274 0.170
C 0.161 -1.530 0.103
H 0.348 -3.884 -0.997
H -1.965 4.036 -0.845
C 0.434 1.643 -0.946
H -0.888 -1.490 0.420
H 1.272 1.322 -1.550
C 0.876 -0.290 0.638

Structure: COC[C@@H](C#N)c1ccccc1

26
C10H14O2
O -2.864 -1.283 -0.311
H 1.195 -3.810 0.378
H -2.491 0.696 -0.347
C 1.400 2.742 -1.482
C -0.609 -0.335 -0.494
H 1.181 -1.511 -0.217
H -0.370 -4.598 0.678
H -2.369 -2.087 -0.124
H 1.826 3.168 -2.379
H 0.586 1.040 -2.503
C 0.183 -1.416 0.227
C -2.031 -0.205 0.057
H 1.101 3.337 1.836
H 2.089 4.326 -0.206
C 1.548 3.393 -0.263
H -0.695 -0.620 -1.545
C 0.299 1.634 0.812
H 0.312 -1.144 1.283
H 0.295 -3.458 1.871
H -0.127 1.214 1.714
C 0.142 0.971 -0.408
O -0.501 -2.653 0.136
C 0.993 2.836 0.884
C 0.701 1.542 -1.551
C 0.197 -3.680 0.805
H -1.991 -0.096 1.148

Structure: COC[C@@H](CO)c1ccccc1